# Geometry of C1CC[C@@H]2NCN[C@@]2(Cc2onc3c2N[C@@H]2CCCC[C@H]32)NC1, C17H27N5O (computed, isolated molecules, Å, at the energy minimum)

50
C17H27N5O
C 1.8576 3.2628 -2.3406
C 0.7229 0.3298 -3.4343
H -3.2797 -1.1943 2.9403
N -0.9749 1.6977 -0.4325
O 1.7868 -1.4906 -0.5343
H 0.6387 -2.4845 3.2297
H 2.2527 0.8595 -1.0846
C 1.2777 1.5280 -4.1978
H -1.2868 -1.4297 4.4030
H -2.3577 -2.1153 0.7711
C -1.9045 -2.3063 4.1959
C 0.1852 1.5029 -1.3193
C -2.6646 -2.0955 2.8933
H 1.8137 4.2831 -2.7228
C -1.7535 -2.0085 1.6818
H 0.2118 -0.3290 -4.1361
H 1.5651 -0.2411 -3.0205
N 1.3265 -2.7267 -0.0484
H -1.0524 -4.0324 1.2233
N -0.2707 0.6751 -2.4170
H 2.5858 3.2773 -1.5242
C -0.6466 -3.1032 1.6218
C 0.3157 -2.4097 0.7075
C 2.3533 2.3113 -3.4428
N -1.0009 -0.7258 1.6134
H -1.6267 -4.4192 3.8894
H -0.2747 3.1632 -2.5309
H -0.4349 2.9046 1.2259
H -1.5498 0.0522 1.2688
H 0.4582 2.1779 -4.5116
H -1.7693 1.7577 -1.0609
H -3.3488 -2.9349 2.7391
H -0.5016 -3.7179 5.0411
H 2.9370 2.8912 -4.1582
H -0.6280 -0.1882 -2.0198
H 1.0576 3.8548 -0.0544
C 1.3392 0.9010 -0.4934
H 0.6794 -4.2077 2.9020
H -1.7468 3.5292 0.2235
C -1.0117 -3.5370 4.0944
C 0.0737 -1.0210 0.7670
N 0.2050 3.7601 -0.5908
C 0.0144 -3.3477 2.9856
H -2.6109 -2.4097 5.0204
C -0.7872 3.0137 0.1993
C 1.0196 -0.4698 -0.0256
H 3.0483 1.5835 -3.0174
H 1.7335 1.1363 -5.1090
H 1.5382 1.5483 0.3644
C 0.4851 2.9447 -1.7747

Rotational constants (GHz): 0.585, 0.153, 0.134